## Calculated bond strengths (gas phase, 298.15 K, from a machine-learned potential, ±0.5 kcal/mol)

### COCNCC1CC1

bond	radicals formed	bond dissociation enthalpy (kcal/mol)
C-H	COCNCC1[CH]C1 + [H]	109.0
C-H	COCNC[C]1CC1 + [H]	107.5
N-H	COC[N]CC1CC1 + [H]	96.8
C-H	[CH2]OCNCC1CC1 + [H]	95.8
C-H	CO[CH]NCC1CC1 + [H]	94.5
C-C	[CH2]NCOC + [CH]1CC1	93.2
C-H	COCN[CH]C1CC1 + [H]	92.1
C-N	[CH2]OC + [NH]CC1CC1	84.4
C-O	[CH3] + [O]CNCC1CC1	83.2
C-O	C[O] + [CH2]NCC1CC1	82.7
C-N	COC[NH] + [CH2]C1CC1	82.2

### CCCC=CC(=O)O

bond	radicals formed	bond dissociation enthalpy (kcal/mol)
C-H	CCCC=[C]C(=O)O + [H]	112.8
O-H	CCCC=CC([O])=O + [H]	109.4
C-H	CCC[C]=CC(=O)O + [H]	108.5
C-O	CCCC=C[C]=O + [OH]	108.5
C-C	[CH]=CCCC + O=[C]O	105.8
C-C	[CH2]CC + [CH]=CC(=O)O	103.1
C-H	[CH2]CCC=CC(=O)O + [H]	101.5
C-H	C[CH]CC=CC(=O)O + [H]	99.1
C-C	[CH3] + [CH2]CC=CC(=O)O	90.0
C-H	CC[CH]C=CC(=O)O + [H]	83.4
C-C	[CH2]C + [CH2]C=CC(=O)O	72.6

### COC(C)CF

bond	radicals formed	bond dissociation enthalpy (kcal/mol)
C-F	[CH2]C(C)OC + [F]	113.0
C-H	[CH2]C(CF)OC + [H]	102.4
C-H	COC(C)[CH]F + [H]	100.1
C-H	[CH2]OC(C)CF + [H]	95.6
C-H	CO[C](C)CF + [H]	93.5
C-C	C[CH]OC + [CH2]F	86.8
C-O	C[O] + C[CH]CF	85.5
C-C	CO[CH]CF + [CH3]	84.9
C-O	[CH3] + CC([O])CF	84.1